Reaction enthalpies from bond strengths (calculated, gas phase, 298.15 K, bond dissociation enthalpies in kJ/mol, ±3 kJ/mol)

O=C(O)CNC(=O)OCc1ccccc1 + water (O) -> O=C(O)CNC(=O)OCO + benzene (c1ccccc1): ΔH 24.9 kJ/mol
  broken: C-C in O=C(O)CNC(=O)OCc1ccccc1 423.5, O-H in water (O) 496.4
  formed: C-O in O=C(O)CNC(=O)OCO 424.0, C-H in benzene (c1ccccc1) 471.0